Electron affinities of radicals, calculated (gas phase, 298.15 K, from a machine-learned potential, ±1.9 kJ/mol)

{"radical": "OC1[N]CC2CCCC21", "anion": "OC1[N-]CC2CCCC21", "electron_affinity_kj_per_mol": 125}
{"radical": "N[CH]S(=O)(=O)NCO", "anion": "N[CH-]S(=O)(=O)NCO", "electron_affinity_kj_per_mol": 175}
{"radical": "COC(C)([CH]C#N)OC", "anion": "COC(C)([CH-]C#N)OC", "electron_affinity_kj_per_mol": 181}
{"radical": "N#C[CH]C1COOC1", "anion": "N#C[CH-]C1COOC1", "electron_affinity_kj_per_mol": 182}
{"radical": "[O]CCCCCCC=O", "anion": "O=CCCCCCC[O-]", "electron_affinity_kj_per_mol": 195}
{"radical": "CC(=O)CC(=O)N[O]", "anion": "CC(=O)CC(=O)N[O-]", "electron_affinity_kj_per_mol": 202}
{"radical": "[O]C1NCC2CCCC21", "anion": "[O-]C1NCC2CCCC21", "electron_affinity_kj_per_mol": 202}
{"radical": "O=C[CH]CCCCCO", "anion": "O=C[CH-]CCCCCO", "electron_affinity_kj_per_mol": 217}
{"radical": "CC(=O)CC(=O)[N]O", "anion": "CC(=O)CC(=O)[N-]O", "electron_affinity_kj_per_mol": 271}
{"radical": "[CH2]C(=O)CC(=O)NO", "anion": "[CH2-]C(=O)CC(=O)NO", "electron_affinity_kj_per_mol": 279}
{"radical": "CC(=O)[CH]C(=O)NO", "anion": "CC(=O)[CH-]C(=O)NO", "electron_affinity_kj_per_mol": 291}
{"radical": "N#CC(O)([CH]C=O)CF", "anion": "N#CC(O)([CH-]C=O)CF", "electron_affinity_kj_per_mol": 306}
{"radical": "NCS(=O)(=O)NC[O]", "anion": "NCS(=O)(=O)NC[O-]", "electron_affinity_kj_per_mol": 317}
{"radical": "NCS(=O)(=O)[N]CO", "anion": "NCS(=O)(=O)[N-]CO", "electron_affinity_kj_per_mol": 334}
{"radical": "N#CC([O])(CF)CC=O", "anion": "N#CC([O-])(CF)CC=O", "electron_affinity_kj_per_mol": 353}